Computed positions (Å), relaxed molecules. Atoms in no particular order

| atom | x (Å) | y (Å) | z (Å) |
| --- | --- | --- | --- |
| H1 | 2.099 | -0.180 | 1.417 |
| C2 | 0.914 | -1.268 | -2.012 |
| C3 | -0.243 | 2.256 | 1.423 |
| H4 | 0.447 | -1.677 | -4.005 |
| C5 | 0.907 | 1.561 | 1.776 |
| H6 | 1.576 | 1.935 | 2.536 |
| H7 | -1.821 | -3.848 | -0.946 |
| H8 | 1.668 | -0.538 | -2.283 |
| H9 | -1.973 | 2.302 | 0.170 |
| H10 | -1.435 | 0.158 | -0.956 |
| C11 | 0.374 | -0.167 | 0.153 |
| O12 | -0.632 | 3.437 | 1.976 |
| H13 | -0.269 | 4.893 | 3.308 |
| H14 | -0.563 | -3.866 | -3.167 |
| C15 | -0.777 | 0.550 | -0.190 |
| H16 | 1.199 | 4.183 | 2.605 |
| C17 | 0.200 | 3.970 | 2.987 |
| H18 | -1.766 | -2.615 | -3.170 |
| C19 | -0.374 | -2.501 | -0.274 |
| C20 | -0.830 | -2.917 | -2.691 |
| H21 | -0.597 | -2.701 | 0.768 |
| C22 | 0.232 | -1.898 | -2.966 |
| H23 | 1.634 | -1.840 | -0.099 |
| H24 | 0.277 | 3.286 | 3.835 |
| C25 | 1.200 | 0.355 | 1.136 |
| C26 | -1.057 | -3.133 | -1.228 |
| C27 | 0.696 | -1.479 | -0.538 |
| C28 | -1.086 | 1.745 | 0.432 |

Bonds of each atom but hydrogen, with their lengths:
C2: H8 1.084, C22 1.331, C27 1.505
C3: C5 1.389, O12 1.361, C28 1.398
C5: C3 1.389, H6 1.079, C25 1.396
C11: C15 1.399, C25 1.386, C27 1.517
O12: C3 1.361, C17 1.414
C15: H10 1.083, C11 1.399, C28 1.382
C17: O12 1.414, H13 1.084, H16 1.091, H24 1.092
C19: H21 1.084, C26 1.333, C27 1.503
C20: H14 1.095, H18 1.094, C22 1.497, C26 1.496
C22: C2 1.331, H4 1.084, C20 1.497
C25: H1 1.083, C5 1.396, C11 1.386
C26: H7 1.084, C19 1.333, C20 1.496
C27: C2 1.505, C11 1.517, C19 1.503, H23 1.097
C28: C3 1.398, H9 1.080, C15 1.382

Double bonds: C2=C22, C19=C26
Aromatic bonds: C3:C5, C3:C28, C5:C25, C11:C15, C11:C25, C15:C28

SMILES: COc1ccc(C2C=CCC=C2)cc1

Atoms in the order of the SMILES: C17, O12, C3, C28, C15, C11, C27, C2, C22, C20, C26, C19, C25, C5

| atom | x (Å) | y (Å) | z (Å) |
| --- | --- | --- | --- |
| H1 | -0.399 | 3.147 | -1.897 |
| C2 | -0.959 | 0.583 | 0.190 |
| H3 | 1.844 | 1.254 | 1.094 |
| O4 | 0.919 | 1.221 | -1.519 |
| C5 | -2.210 | -0.065 | -0.465 |
| H6 | -2.954 | -0.259 | 0.309 |
| O7 | -0.883 | 2.673 | -1.218 |
| C8 | 0.912 | -0.615 | 1.644 |
| H9 | -0.118 | -2.700 | 0.029 |
| H10 | -1.323 | -1.306 | -2.034 |
| H11 | 0.524 | -0.199 | 2.578 |
| H12 | -1.252 | 1.200 | 1.044 |
| B13 | -0.243 | 1.513 | -0.879 |
| H14 | 1.379 | 0.442 | -1.175 |
| H15 | 1.239 | -1.636 | 1.848 |
| H16 | -2.474 | -2.174 | -1.029 |
| C17 | 2.122 | 0.208 | 1.247 |
| C18 | -1.699 | -1.408 | -1.011 |
| H19 | 3.475 | 0.098 | -0.161 |
| H20 | 2.873 | 0.164 | 2.038 |
| C21 | -0.572 | -1.723 | -0.064 |
| O22 | 2.647 | -0.343 | 0.038 |
| H23 | -2.671 | 0.565 | -1.224 |
| C24 | -0.175 | -0.641 | 0.614 |

Bonds of each atom but hydrogen, with their lengths:
C2: C5 1.554, H12 1.094, B13 1.588, C24 1.514
O4: B13 1.358, H14 0.968
C5: C2 1.554, H6 1.091, C18 1.537, H23 1.089
O7: H1 0.959, B13 1.368
C8: H11 1.094, H15 1.091, C17 1.516, C24 1.498
B13: C2 1.588, O4 1.358, O7 1.368
C17: H3 1.093, C8 1.516, H20 1.092, O22 1.429
C18: C5 1.537, H10 1.095, H16 1.090, C21 1.505
C21: H9 1.081, C18 1.505, C24 1.337
O22: C17 1.429, H19 0.959
C24: C2 1.514, C8 1.498, C21 1.337

Double bond: C21=C24

SMILES: OCCC1=CCC[C@@H]1B(O)O

Atoms in the order of the SMILES: O22, C17, C8, C24, C21, C18, C5, C2, B13, O7, O4